## Conformers, computed (gas phase, atoms numbered as in the SMILES, hydrogens last, machine-learned potential, ±0.1 kcal/mol)

### C=CC[C@H]1CC[C@@H](NC(C)=O)C1

conformer: shape, ΔE (kcal/mol)
1: C1-C2-C3-C4 -109°; C2-C3-C4-C5 -60°; C6-C7-N8-C9 -76°; C7-N8-C9-C10 -179°, 0.00
2: C1-C2-C3-C4 111°; C2-C3-C4-C5 -66°; C6-C7-N8-C9 -173°; C7-N8-C9-C10 -172°, 0.69
3: C1-C2-C3-C4 119°; C2-C3-C4-C5 178°; C6-C7-N8-C9 -74°; C7-N8-C9-C10 180°, 0.92
4: C1-C2-C3-C4 118°; C2-C3-C4-C5 177°; C6-C7-N8-C9 -76°; C7-N8-C9-C10 180°, 0.96
5: C1-C2-C3-C4 -117°; C2-C3-C4-C5 64°; C6-C7-N8-C9 -82°; C7-N8-C9-C10 179°, 0.99

### C=CC[C@H]1CC[C@H](OC(F)(F)F)C1

1: C1-C2-C3-C4 119°; C2-C3-C4-C5 179°; C6-C7-O8-C9 150°; C7-O8-C9-F10 -63°, 0.00
2: C1-C2-C3-C4 -118°; C2-C3-C4-C5 63°; C6-C7-O8-C9 148°; C7-O8-C9-F10 -63°, 0.04
3: C1-C2-C3-C4 118°; C2-C3-C4-C5 180°; C6-C7-O8-C9 92°; C7-O8-C9-F10 64°, 0.05
4: C1-C2-C3-C4 -117°; C2-C3-C4-C5 64°; C6-C7-O8-C9 92°; C7-O8-C9-F10 64°, 0.06
5: C1-C2-C3-C4 -117°; C2-C3-C4-C5 63°; C6-C7-O8-C9 156°; C7-O8-C9-F10 58°, 0.44

### C=CC[C@H]1CC[C@@H](OC(F)(F)F)C1

1: C1-C2-C3-C4 116°; C2-C3-C4-C5 175°; C6-C7-O8-C9 -149°; C7-O8-C9-F10 64°, 0.00
2: C1-C2-C3-C4 -119°; C2-C3-C4-C5 62°; C6-C7-O8-C9 -151°; C7-O8-C9-F10 -176°, 0.25
3: C1-C2-C3-C4 -116°; C2-C3-C4-C5 179°; C6-C7-O8-C9 -151°; C7-O8-C9-F10 -56°, 0.46
4: C1-C2-C3-C4 117°; C2-C3-C4-C5 180°; C6-C7-O8-C9 -88°; C7-O8-C9-F10 -64°, 0.57
5: C1-C2-C3-C4 -117°; C2-C3-C4-C5 64°; C6-C7-O8-C9 -90°; C7-O8-C9-F10 -65°, 0.61